**Proton affinities (calculated, gas phase, 298.15 K, ±2 kJ/mol)**

CSCOC(=O)c1cccc(NC(C)=O)c1

{"ion_formed": "CSCOC(=O)c1cccc(NC(C)=[OH+])c1", "atom": "O", "proton_affinity_kj_per_mol": 884.0}
{"ion_formed": "CSCOC(=[OH+])c1cccc(NC(C)=O)c1", "atom": "O", "proton_affinity_kj_per_mol": 876.5}
{"ion_formed": "C[SH+]COC(=O)c1cccc(NC(C)=O)c1", "atom": "S", "proton_affinity_kj_per_mol": 849.6}
{"ion_formed": "CSC[OH+]C(=O)c1cccc(NC(C)=O)c1", "atom": "O", "proton_affinity_kj_per_mol": 800.7}

CC(C)(C)C1CC(O)CO1

{"ion_formed": "CC(C)(C)C1CC(O)C[OH+]1", "atom": "O", "proton_affinity_kj_per_mol": 849.5}
{"ion_formed": "CC(C)(C)C1CC([OH2+])CO1", "atom": "O", "proton_affinity_kj_per_mol": 810.4}

C=Cc1cccc(OCC2CC2)c1

{"ion_formed": "C=Cc1cccc([OH+]CC2CC2)c1", "atom": "O", "proton_affinity_kj_per_mol": 822.7}

C=CC(N=C=O)C(F)F

{"ion_formed": "C=CC([NH+]=C=O)C(F)F", "atom": "N", "proton_affinity_kj_per_mol": 773.4}
{"ion_formed": "C=CC(N=C=[OH+])C(F)F", "atom": "O", "proton_affinity_kj_per_mol": 712.8}

CN(CO)C(=O)Cc1ccccc1

{"ion_formed": "CN(CO)C(=[OH+])Cc1ccccc1", "atom": "O", "proton_affinity_kj_per_mol": 917.4}

CC(=O)Oc1coc(C(C)(C)C)n1

{"ion_formed": "CC(=O)Oc1coc(C(C)(C)C)[nH+]1", "atom": "N", "proton_affinity_kj_per_mol": 922.4}

Sc1cc(-c2ccccc2)on1

{"ion_formed": "Sc1cc(-c2ccccc2)o[nH+]1", "atom": "N", "proton_affinity_kj_per_mol": 886.2}
{"ion_formed": "[SH2+]c1cc(-c2ccccc2)on1", "atom": "S", "proton_affinity_kj_per_mol": 753.1}